Conformers, calculated (isolated molecules, atoms numbered as in the SMILES, hydrogens last, ±0.1 kcal/mol)

C=C/C=C\C=C/[C@@H]1CO1:

| conformer | shape | relative energy (kcal/mol) |
| --- | --- | --- |
| 1 | C1-C2-C3-C4 -179°; C3-C4-C5-C6 180°; C5-C6-C7-C8 -150° | 0.00 |
| 2 | C1-C2-C3-C4 179°; C3-C4-C5-C6 180°; C5-C6-C7-C8 78° | 1.35 |
| 3 | C1-C2-C3-C4 -175°; C3-C4-C5-C6 50°; C5-C6-C7-C8 -143° | 1.64 |
| 4 | C1-C2-C3-C4 176°; C3-C4-C5-C6 -52°; C5-C6-C7-C8 -161° | 2.03 |

C=C/C=C\C=C\[C@@H]1CO1:

| conformer | shape | relative energy (kcal/mol) |
| --- | --- | --- |
| 1 | C1-C2-C3-C4 -180°; C3-C4-C5-C6 -180°; C5-C6-C7-C8 -151° | 0.00 |
| 2 | C1-C2-C3-C4 180°; C3-C4-C5-C6 -180°; C5-C6-C7-C8 68° | 0.46 |
| 3 | C1-C2-C3-C4 -174°; C3-C4-C5-C6 41°; C5-C6-C7-C8 69° | 3.72 |
| 4 | C1-C2-C3-C4 -41°; C3-C4-C5-C6 176°; C5-C6-C7-C8 70° | 3.77 |
| 5 | C1-C2-C3-C4 173°; C3-C4-C5-C6 -41°; C5-C6-C7-C8 68° | 3.88 |

C=C/C=C/C=C/C=C:

| conformer | shape | relative energy (kcal/mol) |
| --- | --- | --- |
| 1 | C1-C2-C3-C4 180°; C3-C4-C5-C6 180°; C5-C6-C7-C8 180° | 0.00 |
| 2 | C1-C2-C3-C4 180°; C3-C4-C5-C6 180°; C5-C6-C7-C8 -27° | 3.12 |
| 3 | C1-C2-C3-C4 180°; C3-C4-C5-C6 20°; C5-C6-C7-C8 180° | 3.19 |
| 4 | C1-C2-C3-C4 -180°; C3-C4-C5-C6 26°; C5-C6-C7-C8 30° | 6.28 |
| 5 | C1-C2-C3-C4 -26°; C3-C4-C5-C6 25°; C5-C6-C7-C8 -180° | 6.67 |

C=C/C=C\C=C/C=C:

| conformer | shape | relative energy (kcal/mol) |
| --- | --- | --- |
| 1 | C1-C2-C3-C4 180°; C3-C4-C5-C6 180°; C5-C6-C7-C8 179° | 0.00 |
| 2 | C1-C2-C3-C4 -177°; C3-C4-C5-C6 53°; C5-C6-C7-C8 -177° | 2.56 |
| 3 | C1-C2-C3-C4 40°; C3-C4-C5-C6 -172°; C5-C6-C7-C8 -179° | 3.06 |
| 4 | C1-C2-C3-C4 -37°; C3-C4-C5-C6 168°; C5-C6-C7-C8 -36° | 5.57 |
| 5 | C1-C2-C3-C4 -46°; C3-C4-C5-C6 180°; C5-C6-C7-C8 46° | 6.94 |

C=C/C=C/C=C/C=O:

| conformer | shape | relative energy (kcal/mol) |
| --- | --- | --- |
| 1 | C1-C2-C3-C4 179°; C3-C4-C5-C6 180°; C5-C6-C7-O8 -180° | 0.00 |
| 2 | C1-C2-C3-C4 -180°; C3-C4-C5-C6 180°; C5-C6-C7-O8 1° | 1.77 |
| 3 | C1-C2-C3-C4 -180°; C3-C4-C5-C6 17°; C5-C6-C7-O8 179° | 3.02 |
| 4 | C1-C2-C3-C4 27°; C3-C4-C5-C6 -180°; C5-C6-C7-O8 -180° | 3.10 |
| 5 | C1-C2-C3-C4 27°; C3-C4-C5-C6 180°; C5-C6-C7-O8 0° | 4.88 |

C=C/C=C\C=C\C=O:

| conformer | shape | relative energy (kcal/mol) |
| --- | --- | --- |
| 1 | C1-C2-C3-C4 -180°; C3-C4-C5-C6 180°; C5-C6-C7-O8 180° | 0.00 |
| 2 | C1-C2-C3-C4 180°; C3-C4-C5-C6 -180°; C5-C6-C7-O8 0° | 1.63 |
| 3 | C1-C2-C3-C4 43°; C3-C4-C5-C6 -174°; C5-C6-C7-O8 -180° | 2.97 |
| 4 | C1-C2-C3-C4 -176°; C3-C4-C5-C6 37°; C5-C6-C7-O8 179° | 3.28 |
| 5 | C1-C2-C3-C4 41°; C3-C4-C5-C6 -174°; C5-C6-C7-O8 -1° | 4.79 |